# Computed enthalpies of isomers (isolated molecules, 298.15 K)

## C10H17NO2 (±0.01 eV)

| isomer | ΔH relative to the lowest isomer listed (eV) |
| --- | --- |
| N#C[C@@H]1CCCCCC[C@@]1(O)CO | 0.018 |
| N#C[C@@H]1CCCCCC[C@]1(O)CO | 0.000 |

## C12H12 (±0.01 eV)

| isomer | ΔH relative to the lowest isomer listed (eV) |
| --- | --- |
| C=C/C=C\C=C/c1ccccc1 | 0.175 |
| C=C/C=C/C=C\c1ccccc1 | 0.105 |
| C=C/C=C\C=C\c1ccccc1 | 0.066 |
| C=C/C=C/C=C/c1ccccc1 | 0.000 |

## C8H8ClNS (±0.009 eV)

| isomer | ΔH relative to the lowest isomer listed (eV) |
| --- | --- |
| SC/N=C\c1ccc(Cl)cc1 | 0.225 |
| SC/N=C/c1ccc(Cl)cc1 | 0.000 |

## C13H14N6S (±0.04 eV)

| isomer | ΔH relative to the lowest isomer listed (eV) |
| --- | --- |
| CC(C)(C)c1ccc2cnnnc2c1Sc1c[nH]nn1 | 2.283 |
| C[C@@H](c1ccccc1)c1nn[nH]c1N(C)c1csnn1 | 1.467 |
| C=C(/C=C(N)/C=N/c1ncn[nH]1)c1cncc(SC)c1 | 0.803 |
| c1cncc(N(CSc2ncc[nH]2)Cc2cnc[nH]2)c1 | 0.000 |

## C11H12N2O2 (±0.011 eV)

| isomer | ΔH relative to the lowest isomer listed (eV) |
| --- | --- |
| Cc1ccc(/C=N\C(=O)CC(N)=O)cc1 | 0.115 |
| Cc1ccc(/C=N/C(=O)CC(N)=O)cc1 | 0.000 |

## C7H12FNO2 (±0.009 eV)

| isomer | ΔH relative to the lowest isomer listed (eV) |
| --- | --- |
| CN[C@@H]1O[C@H](F)[C@H]2OCC[C@@H]21 | 0.714 |
| CN[C@@H]1O[C@@H](F)[C@@H]2OCC[C@H]21 | 0.674 |
| CN[C@@H]1O[C@@H](F)[C@H]2OCC[C@@H]21 | 0.652 |
| CN[C@@H]1O[C@@H](F)[C@H]2OCC[C@H]21 | 0.000 |